Proton affinities, calculated (gas phase, 298.15 K, ±0.6 kcal/mol):

CCN1CCC(NC(=O)c2cccc3c2CCCCS3)C1:

ion formed: atom; proton affinity (kcal/mol)
- CC[NH+]1CCC(NC(=O)c2cccc3c2CCCCS3)C1: N; 245.5
- CCN1CCC(NC(=O)c2cccc3c2CCCC[SH+]3)C1: S; 210.0

CCCC(=O)NCCl:

- CCCC(=[OH+])NCCl: O; 207.8